# Bond lengths and angles (calculated, gas phase, atoms numbered as in the SMILES, hydrogens last)

## OCCC[C@@H](O)c1ccccc1

bond: length (Å)
O1-C2: 1.429
C2-C3: 1.518
C3-C4: 1.529
C4-C5: 1.537
C5-O6: 1.410
C5-C7: 1.520
C7:C8: 1.393
C8:C9: 1.393
C9:C10: 1.389
C10:C11: 1.392
C11:C12: 1.389
C12:C7: 1.398

angle: value (degrees)
O1-C2-C3: 113.6
C2-C3-C4: 116.6
C3-C4-C5: 117.7
C4-C5-O6: 112.2
C4-C5-C7: 112.4
O6-C5-C7: 112.7
C5-C7-C8: 121.2
C5-C7-C12: 120.4
C8-C7-C12: 118.5
C7-C8-C9: 120.7
C8-C9-C10: 120.3
C9-C10-C11: 119.4
C10-C11-C12: 120.2
C11-C12-C7: 120.9

## C=C(C)[C@@H](F)Cl

bond: length (Å)
C1=C2: 1.333
C2-C3: 1.496
C2-C4: 1.493
C4-F5: 1.368
C4-Cl6: 1.784

angle: value (degrees)
C1-C2-C3: 124.5
C1-C2-C4: 118.4
C3-C2-C4: 117.1
C2-C4-F5: 110.4
C2-C4-Cl6: 111.2
F5-C4-Cl6: 107.5